# Conformers (computed, gas phase, atoms numbered as in the SMILES, hydrogens last, from a machine-learned potential, ±0.4 kJ/mol)

## CP(C)CC(=S)OCC(N)=O

conformer: shape, ΔE (kJ/mol)
1: C1-P2-C4-C5 -174°; P2-C4-C5-S6 -95°; C4-C5-O7-C8 -172°; C5-O7-C8-C9 86°; O7-C8-C9-N10 10°, 0.00
2: C1-P2-C4-C5 -60°; P2-C4-C5-S6 -96°; C4-C5-O7-C8 -176°; C5-O7-C8-C9 71°; O7-C8-C9-N10 -157°, 2.71
3: C1-P2-C4-C5 64°; P2-C4-C5-S6 -89°; C4-C5-O7-C8 -175°; C5-O7-C8-C9 -180°; O7-C8-C9-N10 2°, 3.88

## ONc1coc(NCCl)c1F

1: H12-O1-N2-C3 -123°; O1-N2-C3-C4 19°; O5-C6-N7-C8 148°; C6-N7-C8-Cl9 -66°, 0.00
2: H12-O1-N2-C3 120°; O1-N2-C3-C4 116°; O5-C6-N7-C8 -119°; C6-N7-C8-Cl9 67°, 2.84
3: H12-O1-N2-C3 -123°; O1-N2-C3-C4 18°; O5-C6-N7-C8 -70°; C6-N7-C8-Cl9 168°, 16.10
4: H12-O1-N2-C3 -124°; O1-N2-C3-C4 18°; O5-C6-N7-C8 70°; C6-N7-C8-Cl9 -166°, 16.31
5: H12-O1-N2-C3 123°; O1-N2-C3-C4 -18°; O5-C6-N7-C8 159°; C6-N7-C8-Cl9 175°, 19.60

## C=C[C@H](NC(=O)c1ccccc1)C(C)=O

1: C1-C2-C3-N4 107°; C2-C3-N4-C5 169°; C3-N4-C5-O6 -10°; N4-C5-C7-C8 21°; C2-C3-C13-C14 -88°, 0.00
2: C1-C2-C3-N4 -7°; C2-C3-N4-C5 162°; C3-N4-C5-O6 -11°; N4-C5-C7-C8 -164°; C2-C3-C13-C14 -82°, 2.50
3: C1-C2-C3-N4 -20°; C2-C3-N4-C5 135°; C3-N4-C5-O6 5°; N4-C5-C7-C8 -21°; C2-C3-C13-C14 156°, 2.88
4: C1-C2-C3-N4 16°; C2-C3-N4-C5 176°; C3-N4-C5-O6 10°; N4-C5-C7-C8 159°; C2-C3-C13-C14 94°, 3.49
5: C1-C2-C3-N4 -125°; C2-C3-N4-C5 -75°; C3-N4-C5-O6 7°; N4-C5-C7-C8 -20°; C2-C3-C13-C14 -13°, 7.94

## C#CC[C@H](CC=O)CC(=O)OC

1: C2-C3-C4-C5 61°; C3-C4-C5-C6 67°; C4-C5-C6-O7 5°; C3-C4-C8-C9 -66°; C4-C8-C9-O10 -13°, 0.00
2: C2-C3-C4-C5 59°; C3-C4-C5-C6 153°; C4-C5-C6-O7 -15°; C3-C4-C8-C9 180°; C4-C8-C9-O10 -87°, 1.85
3: C2-C3-C4-C5 -60°; C3-C4-C5-C6 168°; C4-C5-C6-O7 -2°; C3-C4-C8-C9 -68°; C4-C8-C9-O10 -5°, 2.26
4: C2-C3-C4-C5 -63°; C3-C4-C5-C6 169°; C4-C5-C6-O7 -5°; C3-C4-C8-C9 59°; C4-C8-C9-O10 72°, 2.48
5: C2-C3-C4-C5 58°; C3-C4-C5-C6 67°; C4-C5-C6-O7 5°; C3-C4-C8-C9 -59°; C4-C8-C9-O10 121°, 4.77

## O=C[C@H]1C[C@H](F)C(=O)O1

1: O1-C2-C3-C4 31°, 0.00
2: O1-C2-C3-C4 33°, 0.27
3: O1-C2-C3-C4 -89°, 4.48
4: O1-C2-C3-C4 -107°, 8.45

## O=C[C@H]1C[C@@H](F)C(=O)O1

1: O1-C2-C3-C4 61°, 0.00
2: O1-C2-C3-C4 91°, 1.13
3: O1-C2-C3-C4 -113°, 9.81
4: O1-C2-C3-C4 -110°, 11.43